Conformers, computed (gas phase, atoms numbered as in the SMILES, hydrogens last, ±0.1 kcal/mol):

NC(=S)Nc1ccncc1:

conformer: shape | energy above the lowest (kcal/mol)
1: H11-N1-C2-S3 10°; N1-C2-N4-C5 -6°; C2-N4-C5-C6 -34° | 0.00
2: H11-N1-C2-S3 -152°; N1-C2-N4-C5 -178°; C2-N4-C5-C6 -161° | 2.18

CSC[C@](C)(C[C@H](/N=C\C1CCC1)NC(C)(C)C)Nc1nnon1:

1: C1-S2-C3-C4 -172°; S2-C3-C4-C5 70°; C3-C4-C6-C7 -46°; C4-C6-C7-N8 -57°; C6-C7-N8-C9 122°; hydrogen bond N19-H···N8 2.12 Å | 0.00
2: C1-S2-C3-C4 92°; S2-C3-C4-C5 -65°; C3-C4-C6-C7 48°; C4-C6-C7-N8 -170°; C6-C7-N8-C9 -74° | 6.15
3: C1-S2-C3-C4 102°; S2-C3-C4-C5 64°; C3-C4-C6-C7 -178°; C4-C6-C7-N8 53°; C6-C7-N8-C9 141°; hydrogen bond N19-H···N8 1.92 Å | 6.74
4: C1-S2-C3-C4 93°; S2-C3-C4-C5 -66°; C3-C4-C6-C7 43°; C4-C6-C7-N8 -176°; C6-C7-N8-C9 82° | 7.35